Computed enthalpies of isomers (isolated molecules, 298.15 K):

C7H11BO4 (±2 kJ/mol):

isomer: relative enthalpy (kJ/mol)
C=C(CO/C=C\B(O)O)[C@H]1CO1: 129
O=C(/C=C/[C@H](O)C1CC1)B(O)O: 49
C#CC[C@H](O)CC(=O)CB(O)O: 32
C=CC[C@H](O)/C=C/C(=O)B(O)O: 28
O=C(/C=C\[C@H](O)B(O)O)C1CC1: 15
C=C(CO/C=C/C(C)=O)B(O)O: 7
C=C(CO/C=C/B(O)O)C(C)=O: 5
C=CCC(=O)/C=C\[C@H](O)B(O)O: 0

C10H15NO3 (±3 kJ/mol):

C=C[C@H](OC/C=C\CC(C)=O)C(N)=O: 64
C=C[C@H](OC/C=C\NC(C)=O)C(C)=O: 61
C=C[C@H](NC(C)=O)OC/C=C/C(C)=O: 59
CC(=O)O[C@H](CN(C)C)c1ccco1: 41
COc1ccc(C[C@](N)(O)OC)cc1: 0

C11H7F3N2O2 (±3 kJ/mol):

C=C(c1cc(C=O)cc(NOC#N)c1)C(F)(F)F: 459
N#Cc1ccc(CC(=O)O/N=C/C(F)(F)F)cc1: 316
N#CCC(=O)O/N=C/c1ccc(C(F)(F)F)cc1: 296
N#Cc1ccc(/C=N/OC(=O)CC(F)(F)F)cc1: 283
N#Cc1ccc(C[C@](O)(C#N)OC(F)(F)F)cc1: 195
O=C(Oc1c[nH]cc1C(F)(F)F)c1ccccn1: 165
COC(=O)c1cc(C(F)(F)F)c2cncnc2c1: 107
O=c1cc(-c2ccc(C(F)(F)F)cc2)[nH]c(=O)[nH]1: 0

C9H13BrO (±0.9 kJ/mol):

C=C[C@H]1CC[C@H](Br)[C@H](C=O)C1: 5
C=C[C@H]1CC[C@H](Br)[C@@H](C=O)C1: 2
C=C[C@H]1CC[C@@H](Br)[C@@H](C=O)C1: 1
C=C[C@H]1CC[C@@H](Br)[C@H](C=O)C1: 0

C8H11NO2 (±0.9 kJ/mol):

C[C@H]1C(=O)NC(=O)[C@H]1C1CC1: 5
C[C@H]1C(=O)NC(=O)[C@@H]1C1CC1: 0

C9H15NO (±0.9 kJ/mol):

O=C[C@H]1CCC[C@H](C2CC2)N1: 10
O=C[C@H]1CCC[C@@H](C2CC2)N1: 0

C6H9F3O (±1.9 kJ/mol):

COC/C=C/CC(F)(F)F: 21
C=C(C)COCC(F)(F)F: 17
OCC[C@H]1C[C@@H]1C(F)(F)F: 0

C8H15F2PS (±0.9 kJ/mol):

C[P@](CC(F)F)[C@H]1CCCCS1: 3
C[P@](CC(F)F)[C@@H]1CCCCS1: 0